Computed positions (Å), a relaxed molecule. Atoms in no particular order

atom  x (Å)   y (Å)   z (Å)
Br1   -3.761  0.036   -1.142
H2    -1.483  -0.062  -2.441
C3    -0.992  -0.330  -0.585
H4    -2.044  1.495   -0.095
S5    1.594   -1.089  -0.189
H6    3.643   -1.174  0.981
H7    2.977   0.470   1.009
H8    0.674   1.531   -0.860
H9    0.020   -0.103  1.305
C10   0.239   0.035   0.245
O11   -0.686  0.042   -1.912
H12   -2.446  0.108   0.957
C13   2.738   -0.584  1.108
H14   2.319   -0.783  2.092
C15   -2.195  0.421   -0.051
H16   -1.170  -1.405  -0.510
O17   0.572   1.390   0.088

Bonds of each atom but hydrogen, with their lengths:
Br1: C15 1.947
C3: C10 1.529, O11 1.412, C15 1.515, H16 1.092
S5: C10 1.813, C13 1.802
C10: C3 1.529, S5 1.813, H9 1.091, O17 1.404
O11: H2 0.962, C3 1.412
C13: S5 1.802, H6 1.088, H7 1.085, H14 1.088
C15: Br1 1.947, C3 1.515, H4 1.085, H12 1.085
O17: H8 0.964, C10 1.404

SMILES: CS[C@@H](O)[C@H](O)CBr

Atoms in the order of the SMILES: C13, S5, C10, O17, C3, O11, C15, Br1